# Effects of one substituent (computed, gas phase, 298.15 K, from a machine-learned potential, ±0.02 eV)

## Deprotonation enthalpy

substituent: molecule, product, deprotonation enthalpy (eV)
- nitro: NC(S)C(=O)NC[N+](=O)[O-], NC(S)C(=O)[N-]C[N+](=O)[O-], 14.688
- cyano: N#CCNC(=O)C(N)S, N#CC[N-]C(=O)C(N)S, 14.705
- trifluoromethyl: NC(S)C(=O)NCC(F)(F)F, NC(S)C(=O)[N-]CC(F)(F)F, 14.745
- chloro: NC(S)C(=O)NCCl, NC(S)C(=O)[N-]CCl, 14.785
- hydroxymethyl: NC(S)C(=O)NCCO, NC(S)C(=O)[N-]CCO, 14.872
- formyl: NC(S)C(=O)NCC=O, NC(S)C(=O)[N-]CC=O, 14.881
- acetamido: CC(=O)NCNC(=O)C(N)S, CC(=O)NC[N-]C(=O)C(N)S, 14.946
- hydroxy: NC(S)C(=O)NCO, NC(S)C(=O)[N-]CO, 14.954
- methylthio: CSCNC(=O)C(N)S, CSC[N-]C(=O)C(N)S, 14.960
- carboxy: NC(S)C(=O)NCC(=O)O, NC(S)C(=O)[N-]CC(=O)O, 15.015
- 2-thienyl: NC(S)C(=O)NCc1cccs1, NC(S)C(=O)[N-]Cc1cccs1, 15.037
- amino: NCNC(=O)C(N)S, NC[N-]C(=O)C(N)S, 15.101
- phenyl: NC(S)C(=O)NCc1ccccc1, NC(S)C(=O)[N-]Cc1ccccc1, 15.103
- vinyl: C=CCNC(=O)C(N)S, C=CC[N-]C(=O)C(N)S, 15.127
- benzyl: NC(S)C(=O)NCCc1ccccc1, NC(S)C(=O)[N-]CCc1ccccc1, 15.141
- methoxycarbonyl: COC(=O)CNC(=O)C(N)S, COC(=O)C[N-]C(=O)C(N)S, 15.143
- dimethylamino: CN(C)CNC(=O)C(N)S, CN(C)C[N-]C(=O)C(N)S, 15.155
- cyclopropyl: NC(S)C(=O)NCC1CC1, NC(S)C(=O)[N-]CC1CC1, 15.215
- aminomethyl: NCCNC(=O)C(N)S, NCC[N-]C(=O)C(N)S, 15.224
- methyl: CCNC(=O)C(N)S, CC[N-]C(=O)C(N)S, 15.290

## Proton affinity

substituent: molecule, product, proton affinity (eV)
- cyano: CN1CCN(C#N)CC1, CN1CC[NH+](C#N)CC1, 8.424
- nitro: CN1CCN([N+](=O)[O-])CC1, CN1CC[NH+]([N+](=O)[O-])CC1, 8.609
- trifluoromethyl: CN1CCN(C(F)(F)F)CC1, CN1CC[NH+](C(F)(F)F)CC1, 8.959
- chloro: CN1CCN(Cl)CC1, CN1CC[NH+](Cl)CC1, 9.238
- bromo: CN1CCN(Br)CC1, CN1CC[NH+](Br)CC1, 9.425
- hydroxy: CN1CCN(O)CC1, CN1CC[NH+](O)CC1, 9.459
- mercapto: CN1CCN(S)CC1, CN1CC[NH+](S)CC1, 9.466
- methoxy: CON1CCN(C)CC1, CO[NH+]1CCN(C)CC1, 9.617
- methylthio: CSN1CCN(C)CC1, CS[NH+]1CCN(C)CC1, 9.669
- vinyl: C=CN1CCN(C)CC1, C=C[NH+]1CCN(C)CC1, 9.684
- amino: CN1CCN(N)CC1, CN1CC[NH+](N)CC1, 9.765
- acetoxy: CC(=O)ON1CCN(C)CC1, CC(=O)O[NH+]1CCN(C)CC1, 9.768
- H: CN1CCNCC1, CN1CC[NH2+]CC1, 9.820
- hydroxymethyl: CN1CCN(CO)CC1, CN1CC[NH+](CO)CC1, 9.860
- dimethylamino: CN1CCN(N(C)C)CC1, CN1CC[NH+](N(C)C)CC1, 9.960
- ethyl: CCN1CCN(C)CC1, CC[NH+]1CCN(C)CC1, 10.097
- aminomethyl: CN1CCN(CN)CC1, CN1CC[NH+](CN)CC1, 10.154
- benzyl: CN1CCN(Cc2ccccc2)CC1, CN1CC[NH+](Cc2ccccc2)CC1, 10.159
- isopropyl: CC(C)N1CCN(C)CC1, CC(C)[NH+]1CCN(C)CC1, 10.194
- tert-butyl: CN1CCN(C(C)(C)C)CC1, CN1CC[NH+](C(C)(C)C)CC1, 10.271